Vibrations of C=C(CCO)[C@H]1CO1, C6H10O2, computed (gas phase, harmonic):

Frequencies (harmonic, cm-1): 84, 97, 154, 198, 268, 289, 382, 450, 501, 510, 639, 703, 781, 837, 880, 884, 939, 956, 1006, 1038, 1070, 1106, 1110, 1159, 1178, 1203, 1249, 1282, 1294, 1362, 1412, 1438, 1445, 1460, 1481, 1515, 1531, 1702, 3016, 3028, 3090, 3104, 3122, 3126, 3150, 3218, 3240, 3780
Zero-point energy: 96.4 kcal/mol
Entropy at 298.15 K (vibrations below 60 cm^-1 counted as 60): 372.4 J/(mol K)
Rotational constants (GHz): 2.801, 1.799, 1.349